Proton affinities of CCc1cc(OC)nc(Br)n1 (computed, isolated molecules, 298.15 K, ±0.5 kcal/mol):

ion formed,atom,proton affinity (kcal/mol)
CCc1cc(OC)nc(Br)[nH+]1,N,222.2
CCc1cc(OC)[nH+]c(Br)n1,N,215.4
CCc1cc([OH+]C)nc(Br)n1,O,176.4